Enthalpies of homolysis (calculated, gas phase, 298.15 K, ±0.5 kcal/mol):

**O=Cc1ccccn1 (2-formylpyridine)**

bond,radicals formed,enthalpy of homolysis (kcal/mol)
C-C,[CH]=O (formyl radical) + [c]1ccccn1,94.0
C-H,O=[C]c1ccccn1 + [H] (hydrogen atom),93.4
C-H,O=Cc1[c]cccn1 + [H] (hydrogen atom),115.1
C-H,O=Cc1c[c]ccn1 + [H] (hydrogen atom),112.3
C-H,O=Cc1cc[c]cn1 + [H] (hydrogen atom),113.6
C-H,O=Cc1ccc[c]n1 + [H] (hydrogen atom),108.1

**O=Cc1cccnc1 (3-formylpyridine)**

bond,radicals formed,enthalpy of homolysis (kcal/mol)
C-C,[CH]=O (formyl radical) + [c]1cccnc1,98.6
C-H,O=[C]c1cccnc1 + [H] (hydrogen atom),91.2
C-H,O=Cc1[c]ccnc1 + [H] (hydrogen atom),113.2
C-H,O=Cc1c[c]cnc1 + [H] (hydrogen atom),113.5
C-H,O=Cc1cc[c]nc1 + [H] (hydrogen atom),107.6
C-H,O=Cc1[c]nccc1 + [H] (hydrogen atom),107.4

**O=Cc1ncccc1F**

bond,radicals formed,enthalpy of homolysis (kcal/mol)
C-C,[CH]=O (formyl radical) + Fc1[c]nccc1,91.0
C-F,O=Cc1[c]cccn1 + [F] (fluorine atom),123.6
C-H,O=[C]c1ncccc1F + [H] (hydrogen atom),92.4
C-H,O=Cc1n[c]ccc1F + [H] (hydrogen atom),108.9
C-H,O=Cc1nc[c]cc1F + [H] (hydrogen atom),113.5
C-H,O=Cc1ncc[c]c1F + [H] (hydrogen atom),115.0

**O=Cc1ncccc1O**

bond,radicals formed,enthalpy of homolysis (kcal/mol)
C-C,[CH]=O (formyl radical) + Oc1[c]nccc1,99.3
C-O,O=Cc1[c]cccn1 + [OH] (hydroxyl radical),119.8
C-H,O=[C]c1ncccc1O + [H] (hydrogen atom),95.6
C-H,O=Cc1n[c]ccc1O + [H] (hydrogen atom),108.8
C-H,O=Cc1nc[c]cc1O + [H] (hydrogen atom),112.9
C-H,O=Cc1ncc[c]c1O + [H] (hydrogen atom),114.7
O-H,[O]c1cccnc1C=O + [H] (hydrogen atom),100.7

**O=Cc1ncccc1S**

bond,radicals formed,enthalpy of homolysis (kcal/mol)
C-C,[CH]=O (formyl radical) + Sc1[c]nccc1,94.7
C-S,O=Cc1[c]cccn1 + [SH] (sulfanyl radical),90.7
C-H,O=[C]c1ncccc1S + [H] (hydrogen atom),94.4
C-H,O=Cc1n[c]ccc1S + [H] (hydrogen atom),108.3
C-H,O=Cc1nc[c]cc1S + [H] (hydrogen atom),113.4
C-H,O=Cc1ncc[c]c1S + [H] (hydrogen atom),113.1
S-H,O=Cc1ncccc1[S] + [H] (hydrogen atom),84.1

**OCc1ccccn1 (2-hydroxymethylpyridine)**

bond,radicals formed,enthalpy of homolysis (kcal/mol)
C-O,[OH] (hydroxyl radical) + [CH2]c1ccccn1,84.8
C-C,[CH2]O + [c]1ccccn1,97.8
O-H,[O]Cc1ccccn1 + [H] (hydrogen atom),106.4
C-H,O[CH]c1ccccn1 + [H] (hydrogen atom),79.6
C-H,OCc1[c]cccn1 + [H] (hydrogen atom),113.2
C-H,OCc1c[c]ccn1 + [H] (hydrogen atom),112.3
C-H,OCc1cc[c]cn1 + [H] (hydrogen atom),114.0
C-H,OCc1ccc[c]n1 + [H] (hydrogen atom),108.4

**OCc1cccnc1 (3-hydroxymethylpyridine)**

bond,radicals formed,enthalpy of homolysis (kcal/mol)
C-O,[OH] (hydroxyl radical) + [CH2]c1cccnc1,81.4
C-C,[CH2]O + [c]1cccnc1,99.5
O-H,[O]Cc1cccnc1 + [H] (hydrogen atom),105.4
C-H,O[CH]c1cccnc1 + [H] (hydrogen atom),83.0
C-H,OCc1[c]ccnc1 + [H] (hydrogen atom),112.5
C-H,OCc1c[c]cnc1 + [H] (hydrogen atom),113.1
C-H,OCc1cc[c]nc1 + [H] (hydrogen atom),107.4
C-H,OCc1[c]nccc1 + [H] (hydrogen atom),106.9

**Oc1ccccn1 (2-hydroxypyridine)**

bond,radicals formed,enthalpy of homolysis (kcal/mol)
C-O,[OH] (hydroxyl radical) + [c]1ccccn1,115.0
O-H,[O]c1ccccn1 + [H] (hydrogen atom),97.2
C-H,Oc1[c]cccn1 + [H] (hydrogen atom),114.8
C-H,Oc1c[c]ccn1 + [H] (hydrogen atom),112.5
C-H,Oc1cc[c]cn1 + [H] (hydrogen atom),114.8
C-H,Oc1ccc[c]n1 + [H] (hydrogen atom),108.5